**Reaction thermochemistry (computed, isolated molecules, 298.15 K, machine-learned potential, ±0.7 kcal/mol)**

reaction: type; heat of reaction (kcal/mol); Gibbs energy of reaction (kcal/mol)
O=C1OC(c2ccccc2)CC1O + ClCl ⇌ O=C1OC(c2ccc(Cl)cc2)CC1O + Cl: chlorination of the aromatic ring; -29.0; -28.5
O=Cc1cncc(CO)c1 + NO ⇌ OCc1cncc(C=NO)c1 + O: oxime formation; -13.2; -11.9